Conformers (computed, isolated molecules, atoms numbered as in the SMILES, hydrogens last, ±0.4 kJ/mol):

C[C@@H](O[C@H]1CCC[C@H]1NC(=O)C(F)(F)c1nnsn1)P(C)C

{"conformer": "1", "shape": "C1-C2-O3-C4 -122°; C2-O3-C4-C5 75°; C7-C8-N9-C10 -114°; C8-N9-C10-O11 3°; N9-C10-C12-F13 -113°", "relative_energy_kj_per_mol": 0.00}
{"conformer": "2", "shape": "C1-C2-O3-C4 -120°; C2-O3-C4-C5 76°; C7-C8-N9-C10 -117°; C8-N9-C10-O11 4°; N9-C10-C12-F13 -1°", "relative_energy_kj_per_mol": 2.59}
{"conformer": "3", "shape": "C1-C2-O3-C4 -73°; C2-O3-C4-C5 136°; C7-C8-N9-C10 -159°; C8-N9-C10-O11 4°; N9-C10-C12-F13 -13°", "relative_energy_kj_per_mol": 4.62}
{"conformer": "4", "shape": "C1-C2-O3-C4 -76°; C2-O3-C4-C5 90°; C7-C8-N9-C10 -156°; C8-N9-C10-O11 16°; N9-C10-C12-F13 -157°", "relative_energy_kj_per_mol": 6.38}
{"conformer": "5", "shape": "C1-C2-O3-C4 -152°; C2-O3-C4-C5 157°; C7-C8-N9-C10 -73°; C8-N9-C10-O11 5°; N9-C10-C12-F13 0°", "relative_energy_kj_per_mol": 10.49}

O=C1N[C@@H](c2ccc(Cl)cc2)[C@@H]1CO

{"conformer": "1", "shape": "N3-C4-C5-C6 -151°; C4-C12-C13-O14 -52°; C12-C13-O14-H24 -73°", "relative_energy_kj_per_mol": 0.00}
{"conformer": "2", "shape": "N3-C4-C5-C6 -154°; C4-C12-C13-O14 -42°; C12-C13-O14-H24 -145°", "relative_energy_kj_per_mol": 6.21}
{"conformer": "3", "shape": "N3-C4-C5-C6 8°; C4-C12-C13-O14 68°; C12-C13-O14-H24 174°", "relative_energy_kj_per_mol": 7.14}
{"conformer": "4", "shape": "N3-C4-C5-C6 19°; C4-C12-C13-O14 66°; C12-C13-O14-H24 70°", "relative_energy_kj_per_mol": 7.62}

O=C1N[C@@H](c2ccc(Cl)cc2)[C@H]1CO

{"conformer": "1", "shape": "N3-C4-C5-C6 -162°; C4-C12-C13-O14 168°; C12-C13-O14-H24 -53°", "relative_energy_kj_per_mol": 0.00}
{"conformer": "2", "shape": "N3-C4-C5-C6 -168°; C4-C12-C13-O14 167°; C12-C13-O14-H24 -53°", "relative_energy_kj_per_mol": 0.05}
{"conformer": "3", "shape": "N3-C4-C5-C6 -163°; C4-C12-C13-O14 -76°; C12-C13-O14-H24 75°", "relative_energy_kj_per_mol": 0.58}
{"conformer": "4", "shape": "N3-C4-C5-C6 15°; C4-C12-C13-O14 -79°; C12-C13-O14-H24 174°", "relative_energy_kj_per_mol": 2.97}

[SiH3][C@@H]1CC[C@H]1CCl

{"conformer": "1", "shape": "C4-C5-C6-Cl7 172°", "relative_energy_kj_per_mol": 0.00}
{"conformer": "2", "shape": "C4-C5-C6-Cl7 -69°", "relative_energy_kj_per_mol": 0.37}
{"conformer": "3", "shape": "C4-C5-C6-Cl7 51°", "relative_energy_kj_per_mol": 3.65}

18
[SiH3][C@@H]1CC[C@H]1CCl conformer 1, 0.00 kJ/mol
Si -1.5744 -1.5847 -0.5384
C -0.0962 -0.4434 -0.5575
C 1.2763 -1.0248 -0.1067
C 1.5916 0.3286 0.5612
C 0.0781 0.6397 0.5446
C -0.3224 2.0523 0.2283
Cl -2.0965 2.1825 0.0246
H -1.7835 -2.0526 0.8494
H -1.2914 -2.7626 -1.3876
H -2.8054 -0.9342 -1.0234
H 0.0137 0.0304 -1.5375
H 1.9483 -1.3754 -0.8859
H 1.1534 -1.8141 0.6356
H 2.0986 0.3250 1.5235
H 2.1265 0.9871 -0.1247
H -0.3913 0.3204 1.4773
H -0.0466 2.7399 1.0239
H 0.1212 2.3858 -0.7068

18
[SiH3][C@@H]1CC[C@H]1CCl conformer 2, 0.37 kJ/mol
Si 0.2965 -0.0986 2.3127
C -0.2961 0.3722 0.6088
C -1.6287 -0.2222 0.0680
C -0.9686 -0.3463 -1.3210
C 0.4069 -0.2597 -0.6323
C 1.4878 0.5595 -1.2786
Cl 2.0424 -0.2037 -2.7998
H -0.5860 0.4585 3.3586
H 0.2985 -1.5728 2.4244
H 1.6722 0.3947 2.5398
H -0.3117 1.4597 0.4907
H -1.8338 -1.2022 0.4997
H -2.5191 0.3951 0.1546
H -1.1826 -1.2290 -1.9180
H -1.1461 0.5455 -1.9232
H 0.7846 -1.2580 -0.4007
H 1.1217 1.5489 -1.5440
H 2.3620 0.6584 -0.6396

18
[SiH3][C@@H]1CC[C@H]1CCl conformer 3, 3.65 kJ/mol
Si -1.2649 -1.8668 0.5117
C -0.5643 -0.1410 0.5373
C -1.1334 0.7996 -0.5672
C 0.2059 0.6975 -1.3309
C 0.8437 -0.0226 -0.1196
C 1.8751 0.7594 0.6583
Cl 1.2970 2.3842 1.1472
H -0.4935 -2.7603 1.4026
H -1.1754 -2.3941 -0.8684
H -2.6823 -1.8732 0.9279
H -0.6134 0.2762 1.5442
H -1.3332 1.8011 -0.1953
H -2.0114 0.4419 -1.1042
H 0.1496 0.0592 -2.2099
H 0.6674 1.6432 -1.6070
H 1.3186 -0.9769 -0.3673
H 2.7692 0.9254 0.0622
H 2.1453 0.2470 1.5784

O=C[C@@H]1C[C@@H]1Cc1ccccc1

{"conformer": "1", "shape": "O1-C2-C3-C4 18°; C4-C5-C6-C7 -153°; C5-C6-C7-C8 -72°", "relative_energy_kj_per_mol": 0.00}
{"conformer": "2", "shape": "O1-C2-C3-C4 17°; C4-C5-C6-C7 -149°; C5-C6-C7-C8 -68°", "relative_energy_kj_per_mol": 0.15}
{"conformer": "3", "shape": "O1-C2-C3-C4 19°; C4-C5-C6-C7 85°; C5-C6-C7-C8 -83°", "relative_energy_kj_per_mol": 3.61}
{"conformer": "4", "shape": "O1-C2-C3-C4 -149°; C4-C5-C6-C7 -161°; C5-C6-C7-C8 79°", "relative_energy_kj_per_mol": 7.33}

O=C[C@@H]1C[C@H]1Cc1ccccc1

{"conformer": "1", "shape": "O1-C2-C3-C4 29°; C4-C5-C6-C7 151°; C5-C6-C7-C8 78°", "relative_energy_kj_per_mol": 0.00}
{"conformer": "2", "shape": "O1-C2-C3-C4 29°; C4-C5-C6-C7 148°; C5-C6-C7-C8 76°", "relative_energy_kj_per_mol": 0.03}
{"conformer": "3", "shape": "O1-C2-C3-C4 32°; C4-C5-C6-C7 -86°; C5-C6-C7-C8 92°", "relative_energy_kj_per_mol": 1.24}
{"conformer": "4", "shape": "O1-C2-C3-C4 -147°; C4-C5-C6-C7 159°; C5-C6-C7-C8 101°", "relative_energy_kj_per_mol": 1.48}
{"conformer": "5", "shape": "O1-C2-C3-C4 -148°; C4-C5-C6-C7 160°; C5-C6-C7-C8 -66°", "relative_energy_kj_per_mol": 1.65}